Computed bond dissociation enthalpies of CS(=O)(=O)c1cccc(C=CCCN)c1 (gas phase, 298.15 K, from a machine-learned potential, ±3 kJ/mol)

| bond | radicals formed | bond dissociation enthalpy (kJ/mol) |
| --- | --- | --- |
| C-S | methyl radical, [CH3] + NCCC=Cc1cccc([S](=O)=O)c1 | 300 |
| C-S | C[S](=O)=O + NCCC=Cc1c[c]ccc1 | 349 |
| C-C | CS(=O)(=O)c1c[c]ccc1 + [CH]=CCCN | 493 |
| C-C | [CH]=Cc1cccc(S(C)(=O)=O)c1 + [CH2]CN | 428 |
| C-C | [CH2]C=Cc1cccc(S(C)(=O)=O)c1 + [CH2]N | 269 |
| C-N | [CH2]CC=Cc1cccc(S(C)(=O)=O)c1 + amino radical, [NH2] | 363 |
| C-H | [CH2]S(=O)(=O)c1cccc(C=CCCN)c1 + hydrogen atom, [H] | 436 |
| C-H | CS(=O)(=O)c1[c]ccc(C=CCCN)c1 + hydrogen atom, [H] | 480 |
| C-H | CS(=O)(=O)c1c[c]cc(C=CCCN)c1 + hydrogen atom, [H] | 473 |
| C-H | CS(=O)(=O)c1cc[c]c(C=CCCN)c1 + hydrogen atom, [H] | 474 |
| C-H | CS(=O)(=O)c1cccc([C]=CCCN)c1 + hydrogen atom, [H] | 437 |
| C-H | CS(=O)(=O)c1cccc(C=[C]CCN)c1 + hydrogen atom, [H] | 452 |
| C-H | CS(=O)(=O)c1cccc(C=C[CH]CN)c1 + hydrogen atom, [H] | 341 |
| C-H | CS(=O)(=O)c1cccc(C=CC[CH]N)c1 + hydrogen atom, [H] | 384 |
| N-H | CS(=O)(=O)c1cccc(C=CCC[NH])c1 + hydrogen atom, [H] | 419 |
| C-H | CS(=O)(=O)c1[c]c(C=CCCN)ccc1 + hydrogen atom, [H] | 469 |